Calculated vibrations (isolated molecules, harmonic)

CN(c1ccnnn1)[C@@]1(C(F)(F)F)CSCN[C@H]2NCCC[C@@H]21, C13H19F3N6S:

Frequencies (harmonic, cm-1): 38, 57, 68, 85, 104, 116, 140, 146, 176, 178, 203, 214, 231, 239, 246, 274, 298, 318, 323, 340, 362, 370, 390, 417, 427, 446, 462, 494, 514, 523, 548, 564, 567, 597, 640, 677, 683, 691, 707, 763, 786, 792, 800, 837, 848, 859, 874, 894, 902, 966, 980, 992, 1002, 1011, 1029, 1040, 1044, 1081, 1092, 1094, 1098, 1126, 1134, 1156, 1159, 1171, 1179, 1188, 1204, 1211, 1214, 1230, 1233, 1259, 1271, 1284, 1296, 1315, 1321, 1325, 1330, 1357, 1374, 1384, 1391, 1401, 1405, 1422, 1448, 1472, 1473, 1488, 1492, 1492, 1499, 1513, 1524, 1531, 1534, 1570, 1615, 2933, 2987, 3041, 3048, 3049, 3057, 3083, 3089, 3089, 3102, 3118, 3123, 3123, 3156, 3193, 3199, 3229, 3547, 3553
Zero-point energy: 212.1 kcal/mol
Entropy at 298.15 K (vibrations below 60 cm^-1 counted as 60): 602.1 J/(mol K)
Rotational constants (GHz): 0.306, 0.225, 0.203

N#CNc1nnno1, C2HN5O:

Frequencies (harmonic, cm-1): 63, 124, 293, 338, 368, 474, 505, 576, 664, 756, 799, 996, 1025, 1076, 1162, 1406, 1459, 1497, 1652, 2322, 3634
Zero-point energy: 30.3 kcal/mol
Entropy at 298.15 K (vibrations below 60 cm^-1 counted as 60): 342.3 J/(mol K)
Rotational constants (GHz): 7.712, 1.420, 1.199

COC(=O)CNC(=O)OCN(C)C, C7H14N2O4:

Frequencies (harmonic, cm-1): 18, 26, 44, 70, 75, 114, 144, 163, 180, 215, 233, 239, 249, 303, 348, 362, 409, 447, 511, 538, 565, 584, 712, 753, 799, 862, 910, 923, 961, 1033, 1044, 1078, 1078, 1116, 1125, 1186, 1186, 1201, 1218, 1240, 1244, 1276, 1307, 1362, 1364, 1403, 1420, 1446, 1456, 1472, 1481, 1489, 1498, 1502, 1509, 1513, 1514, 1530, 1552, 1784, 1810, 2992, 2994, 3068, 3083, 3085, 3085, 3087, 3126, 3128, 3145, 3150, 3152, 3184, 3635
Zero-point energy: 141.7 kcal/mol
Entropy at 298.15 K (vibrations below 60 cm^-1 counted as 60): 514.9 J/(mol K)
Rotational constants (GHz): 2.074, 0.306, 0.292

O=C(O)/C(=N\[C@@H]1CCCNC1)c1cnnc2sccc12, C13H14N4O2S:

Frequencies (harmonic, cm-1): 15, 40, 44, 47, 61, 109, 120, 154, 194, 210, 220, 240, 243, 270, 332, 392, 401, 419, 458, 464, 476, 515, 529, 544, 561, 584, 598, 642, 660, 710, 729, 741, 763, 806, 810, 815, 822, 848, 874, 891, 905, 924, 934, 939, 974, 993, 1045, 1060, 1094, 1109, 1119, 1129, 1135, 1175, 1177, 1189, 1194, 1237, 1246, 1294, 1304, 1311, 1329, 1343, 1348, 1365, 1370, 1382, 1390, 1392, 1419, 1448, 1482, 1489, 1490, 1500, 1501, 1505, 1572, 1593, 1676, 1814, 2974, 3020, 3027, 3030, 3035, 3078, 3088, 3095, 3097, 3195, 3238, 3269, 3516, 3741
Zero-point energy: 166.8 kcal/mol
Entropy at 298.15 K (vibrations below 60 cm^-1 counted as 60): 561.9 J/(mol K)
Rotational constants (GHz): 0.549, 0.184, 0.149

C=C/C=C\N[C@@H](C=C)CC(C)=O, C10H15NO:

Frequencies (harmonic, cm-1): 31, 36, 55, 74, 90, 107, 119, 137, 175, 267, 290, 297, 340, 382, 395, 438, 468, 518, 642, 670, 695, 721, 752, 789, 793, 844, 899, 914, 931, 942, 953, 978, 1010, 1018, 1028, 1053, 1098, 1151, 1176, 1198, 1222, 1263, 1289, 1308, 1325, 1331, 1344, 1387, 1401, 1410, 1442, 1462, 1472, 1473, 1486, 1503, 1648, 1687, 1699, 1767, 3030, 3041, 3047, 3080, 3117, 3138, 3142, 3149, 3166, 3166, 3169, 3189, 3233, 3243, 3574
Zero-point energy: 144.2 kcal/mol
Entropy at 298.15 K (vibrations below 60 cm^-1 counted as 60): 498.7 J/(mol K)
Rotational constants (GHz): 1.223, 0.510, 0.407